Reaction enthalpies from bond strengths (computed, isolated molecules, 298.15 K, bond dissociation enthalpies in kJ/mol, from a machine-learned potential, ±2 kJ/mol)

SC1SCCCC1C=Nc1ncc[nH]1 + ClCl -> Cl + SC1SCCCC1(Cl)C=Nc1ncc[nH]1
Broken: H-C in SC1SCCCC1C=Nc1ncc[nH]1 328.5, Cl-Cl in ClCl 242.0
Formed: H-Cl in Cl 431.1, C-Cl in SC1SCCCC1(Cl)C=Nc1ncc[nH]1 258.9
ΔH = 570.5 - 690.0 = -119.5 kJ/mol

SCCc1nnsc1Cl + CCl -> CCc1nnsc1Cl + SCCl
Broken: C-C in SCCc1nnsc1Cl 307.7, C-Cl in CCl 349.7
Formed: C-C in CCc1nnsc1Cl 333.1, C-Cl in SCCl 318.0
ΔH = 657.4 - 651.1 = 6.3 kJ/mol